Calculated bond dissociation enthalpies (isolated molecules, 298.15 K, ±1.9 kJ/mol)

C1NC2COSC2N1

| bond | radicals formed | bond dissociation enthalpy (kJ/mol) |
| --- | --- | --- |
| C-H | [CH]1OSC2NCNC12 + [H] (hydrogen atom) | 410.3 |
| C-H | C1N[C]2COSC2N1 + [H] (hydrogen atom) | 399.8 |
| N-H | C1[N]C2COSC2N1 + [H] (hydrogen atom) | 393.2 |
| C-H | [CH]1NC2COSC2N1 + [H] (hydrogen atom) | 391.1 |
| N-H | C1[N]C2SOCC2N1 + [H] (hydrogen atom) | 389.7 |
| C-H | C1N[C]2SOCC2N1 + [H] (hydrogen atom) | 388.8 |

C1NC2CSC2O1

| bond | radicals formed | bond dissociation enthalpy (kJ/mol) |
| --- | --- | --- |
| C-H | C1NC2CS[C]2O1 + [H] (hydrogen atom) | 418.8 |
| C-H | C1N[C]2CSC2O1 + [H] (hydrogen atom) | 416.1 |
| C-H | [CH]1NC2CSC2O1 + [H] (hydrogen atom) | 404.0 |
| N-H | C1[N]C2CSC2O1 + [H] (hydrogen atom) | 398.6 |
| C-H | [CH]1SC2OCNC12 + [H] (hydrogen atom) | 391.2 |

C1NC2CSNC2CO1

| bond | radicals formed | bond dissociation enthalpy (kJ/mol) |
| --- | --- | --- |
| N-H | C1[N]C2CSNC2CO1 + [H] (hydrogen atom) | 402.2 |
| C-H | [CH]1NC2CSNC2CO1 + [H] (hydrogen atom) | 392.8 |
| C-H | C1NC2CSN[C]2CO1 + [H] (hydrogen atom) | 387.3 |
| C-H | [CH]1OCNC2CSNC12 + [H] (hydrogen atom) | 386.2 |
| C-H | C1N[C]2CSNC2CO1 + [H] (hydrogen atom) | 381.6 |
| C-H | [CH]1SNC2COCNC12 + [H] (hydrogen atom) | 377.8 |
| N-H | C1NC2CS[N]C2CO1 + [H] (hydrogen atom) | 317.2 |

C1NC2NCOC2N1

| bond | radicals formed | bond dissociation enthalpy (kJ/mol) |
| --- | --- | --- |
| N-H | C1[N]C2OCNC2N1 + [H] (hydrogen atom) | 417.4 |
| C-H | C1N[C]2OCNC2N1 + [H] (hydrogen atom) | 409.6 |
| C-H | C1N[C]2NCOC2N1 + [H] (hydrogen atom) | 409.2 |
| N-H | C1NC2[N]COC2N1 + [H] (hydrogen atom) | 406.5 |
| N-H | C1[N]C2NCOC2N1 + [H] (hydrogen atom) | 404.3 |
| C-H | [CH]1NC2NCNC2O1 + [H] (hydrogen atom) | 392.9 |
| C-H | [CH]1NC2NCOC2N1 + [H] (hydrogen atom) | 384.4 |

C1NC2OCC2S1

| bond | radicals formed | bond dissociation enthalpy (kJ/mol) |
| --- | --- | --- |
| C-H | C1NC2OC[C]2S1 + [H] (hydrogen atom) | 425.5 |
| N-H | C1[N]C2OCC2S1 + [H] (hydrogen atom) | 420.9 |
| C-H | C1N[C]2OCC2S1 + [H] (hydrogen atom) | 417.4 |
| C-H | [CH]1OC2NCSC12 + [H] (hydrogen atom) | 399.5 |
| C-H | [CH]1NC2OCC2S1 + [H] (hydrogen atom) | 383.5 |

C1NC2OCOC2O1

| bond | radicals formed | bond dissociation enthalpy (kJ/mol) |
| --- | --- | --- |
| C-H | C1NC2OCO[C]2O1 + [H] (hydrogen atom) | 428.0 |
| C-H | C1N[C]2OCOC2O1 + [H] (hydrogen atom) | 421.7 |
| N-H | C1[N]C2OCOC2O1 + [H] (hydrogen atom) | 405.0 |
| C-H | [CH]1OC2NCOC2O1 + [H] (hydrogen atom) | 389.5 |
| C-H | [CH]1NC2OCOC2O1 + [H] (hydrogen atom) | 381.6 |

C1NC2SCCC2O1

| bond | radicals formed | bond dissociation enthalpy (kJ/mol) |
| --- | --- | --- |
| C-H | [CH]1CSC2NCOC12 + [H] (hydrogen atom) | 419.8 |
| C-H | C1NC2SCC[C]2O1 + [H] (hydrogen atom) | 399.1 |
| C-H | C1N[C]2SCCC2O1 + [H] (hydrogen atom) | 393.2 |
| C-H | [CH]1CC2OCNC2S1 + [H] (hydrogen atom) | 391.5 |
| N-H | C1[N]C2SCCC2O1 + [H] (hydrogen atom) | 389.0 |
| C-H | [CH]1NC2SCCC2O1 + [H] (hydrogen atom) | 384.9 |

C1NC2SCCC2S1

| bond | radicals formed | bond dissociation enthalpy (kJ/mol) |
| --- | --- | --- |
| C-H | [CH]1CSC2NCSC12 + [H] (hydrogen atom) | 407.4 |
| N-H | C1[N]C2SCCC2S1 + [H] (hydrogen atom) | 392.8 |
| C-H | C1NC2SCC[C]2S1 + [H] (hydrogen atom) | 386.3 |
| C-H | [CH]1CC2SCNC2S1 + [H] (hydrogen atom) | 385.1 |
| C-H | C1CC2SCN[C]2S1 + [H] (hydrogen atom) | 382.0 |
| C-H | [CH]1NC2SCCC2S1 + [H] (hydrogen atom) | 378.8 |